# Interaction energies, computed (gas phase, molecules kept rigid in the shapes that they have in contact, zero with the same shapes far apart, from a machine-learned potential, ±0.4 kJ/mol)

## CO[SiH2]C(C)=O and CN, Si···N

distance (Å),interaction energy (kJ/mol)
2.54,-14
2.74,-24
2.94,-26
3.14,-25
3.34,-22
3.64,-17
3.94,-13
4.44,-7
4.94,-4
5.94,-1
6.94,0
8.94,0

## C=CCCCF and CCO, F···H

distance (Å),interaction energy (kJ/mol)
1.58,-11
1.78,-22
1.98,-24
2.18,-23
2.38,-20
2.68,-16
2.98,-12
3.48,-8
3.98,-5
4.98,-2
5.98,-1
7.98,0

## COC(=N)CCl and CN, C···N

distance (Å),interaction energy (kJ/mol)
2.78,-10
2.98,-18
3.18,-20
3.38,-19
3.58,-16
3.88,-13
4.18,-9
4.68,-6
5.18,-3
6.18,-1
7.18,-1
9.18,0